# Reaction enthalpies from bond strengths (calculated, isolated molecules, 298.15 K, bond dissociation enthalpies in kJ/mol, ±3 kJ/mol)

CC(=O)OCNC(=O)c1cccc(Br)c1 + N -> CC(=O)ON + CNC(=O)c1cccc(Br)c1: ΔH 179 kJ/mol
  broken: O-C in CC(=O)OCNC(=O)c1cccc(Br)c1 359, N-H in N 449
  formed: O-N in CC(=O)ON 238, C-H in CNC(=O)c1cccc(Br)c1 391